Relaxed molecules: calculated positions (nm); atoms in no particular order

{"atoms": ["H", "H", "H", "C", "N", "H", "C", "N", "H", "P", "H", "H", "H", "H", "H", "C", "H", "C", "C", "H", "C", "H", "C", "C", "H", "H"],
 "positions": [[0.1806, -0.0184, 0.073], [0.1494, 0.1514, -0.1217], [0.224, 0.1993, 0.1644], [0.0444, 0.0924, 0.1954], [-0.2507, 0.0053, -0.0372], [-0.0273, 0.0324, -0.3487], [0.0107, 0.0232, -0.049], [0.0497, 0.153, -0.103], [-0.1475, -0.0818, -0.2847], [0.0715, -0.1033, -0.1751], [0.0366, -0.1082, 0.1217], [-0.1099, -0.2444, -0.0865], [0.0053, -0.3333, -0.1874], [-0.0197, -0.1383, -0.3947], [-0.1705, 0.0833, 0.208], [-0.0041, -0.2571, -0.1101], [-0.0917, 0.1563, 0.3484], [-0.1356, 0.0174, -0.0417], [-0.0833, 0.0783, 0.2731], [0.0337, 0.2252, -0.0336], [0.1307, 0.1917, 0.2188], [0.1109, 0.2667, 0.2942], [-0.0431, -0.0693, -0.3137], [0.0729, -0.0105, 0.0892], [0.0492, -0.2926, -0.0221], [-0.0865, -0.0186, 0.323]]}

Bonds of each atom but hydrogen, with their lengths:
C4: C19 0.1501, C21 0.1336, C24 0.1506
N5: C18 0.1158
C7: N8 0.1459, P10 0.1887, C18 0.1466, C24 0.1553
N8: H2 0.1015, C7 0.1459, H20 0.1014
P10: C7 0.1887, C16 0.1833, C23 0.1830
C16: P10 0.1833, H12 0.1091, H13 0.1089, H25 0.1088
C18: N5 0.1158, C7 0.1466
C19: C4 0.1501, H15 0.1089, H17 0.1087, H26 0.1090
C21: H3 0.1083, C4 0.1336, H22 0.1082
C23: H6 0.1087, H9 0.1091, P10 0.1830, H14 0.1089
C24: H1 0.1092, C4 0.1506, C7 0.1553, H11 0.1092

Double bond: C4=C21
Triple bond: N5#C18

SMILES: C=C(C)C[C@](N)(C#N)P(C)C

Atoms in the order of the SMILES: C21, C4, C19, C24, C7, N8, C18, N5, P10, C16, C23


{"atoms": ["H", "C", "C", "C", "H", "H", "O", "H", "O", "H", "C", "H", "H", "H", "C"],
 "positions": [[0.051, -0.0547, 0.1711], [0.0318, 0.0707, -0.0702], [0.1231, -0.0929, 0.0993], [-0.1824, 0.1875, -0.0527], [0.2214, -0.0961, 0.1465], [-0.1169, 0.0473, 0.0883], [0.0952, -0.2305, 0.0735], [-0.0378, -0.2244, -0.0603], [-0.044, -0.2374, 0.0351], [0.0477, 0.1221, -0.1644], [0.1279, -0.0126, -0.0269], [-0.1628, 0.2406, -0.1449], [-0.2758, 0.2076, -0.0024], [0.2157, -0.0268, -0.0886], [-0.0939, 0.0999, -0.0033]]}

Bonds of each atom but hydrogen, with their lengths:
C2: H10 0.1085, C11 0.1343, C15 0.1454
C3: H1 0.1087, H5 0.1091, O7 0.1428, C11 0.1497
C4: H12 0.1082, H13 0.1080, C15 0.1340
O7: C3 0.1428, O9 0.1446
O9: O7 0.1446, H8 0.0965
C11: C2 0.1343, C3 0.1497, H14 0.1082
C15: C2 0.1454, C4 0.1340, H6 0.1081

Double bonds: C2=C11, C4=C15

C2=C11 Z: C15 and C3 on the same side

SMILES: C=C/C=C\COO

Atoms in the order of the SMILES: C4, C15, C2, C11, C3, O7, O9


{"atoms": ["C", "C", "C", "H", "C", "C", "C", "H", "H", "H", "H", "C", "H", "C", "H", "H", "H", "C", "H", "O", "C", "H", "O", "O", "H"],
 "positions": [[-0.2389, 0.3174, 0.0542], [-0.1399, 0.3236, -0.0544], [-0.2821, 0.4399, 0.1224], [-0.1008, 0.0755, 0.0633], [0.2113, -0.4486, -0.0564], [-0.0504, 0.2281, -0.085], [-0.034, 0.1007, -0.0183], [0.1098, -0.3608, 0.1085], [-0.1425, 0.4145, -0.1132], [0.0172, 0.247, -0.1677], [0.0099, -0.1415, 0.0912], [0.0784, -0.1167, 0.0107], [0.2161, -0.6349, -0.0652], [0.1928, -0.3364, 0.0423], [-0.2477, 0.2245, 0.1091], [-0.2387, 0.5344, 0.0924], [0.2413, -0.1805, -0.1056], [0.0607, 0.0118, -0.0536], [0.2829, -0.3362, 0.1046], [0.2357, -0.4364, -0.1734], [0.1736, -0.2043, -0.0243], [0.1284, 0.0359, -0.1349], [-0.3659, 0.3784, 0.025], [0.2002, -0.569, 0.0035], [-0.3178, 0.4338, 0.2245]]}

Bonds of each atom but hydrogen, with their lengths:
C1: C2 0.1471, C3 0.1467, H15 0.1083, O23 0.1439
C2: C1 0.1471, C6 0.1344, H9 0.1083
C3: C1 0.1467, H16 0.1082, O23 0.1424, H25 0.1083
C5: C14 0.1506, O20 0.1201, O24 0.1349
C6: C2 0.1344, C7 0.1447, H10 0.1085
C7: H4 0.1084, C6 0.1447, C18 0.1346
C12: H11 0.1086, C18 0.1448, C21 0.1340
C14: C5 0.1506, H8 0.1089, H19 0.1095, C21 0.1492
C18: C7 0.1346, C12 0.1448, H22 0.1085
O20: C5 0.1201
C21: C12 0.1340, C14 0.1492, H17 0.1084
O23: C1 0.1439, C3 0.1424
O24: C5 0.1349, H13 0.0965

Double bonds: C2=C6, C5=O20, C7=C18, C12=C21

C21=C12 E: C14 and C18 on opposite sides
C18=C7 E: C12 and C6 on opposite sides
C6=C2 Z: C7 and C1 on the same side

SMILES: O=C(O)C/C=C/C=C/C=C\[C@H]1CO1

Atoms in the order of the SMILES: O20, C5, O24, C14, C21, C12, C18, C7, C6, C2, C1, C3, O23


{"atoms": ["O", "H", "C", "H", "H", "C", "C", "Cl", "H", "H", "H", "C", "H", "O", "C"],
 "positions": [[-0.1592, -0.1284, -0.0429], [0.1549, -0.2348, -0.0597], [-0.0266, -0.1419, -0.0155], [-0.1911, -0.0495, 0.0022], [0.0098, -0.2862, -0.1641], [0.0222, -0.0605, 0.1003], [0.0242, 0.1464, -0.0083], [-0.0972, 0.3651, 0.0882], [0.041, 0.3325, -0.1044], [-0.0174, -0.0998, 0.1938], [0.0852, 0.094, -0.0807], [0.0003, 0.2765, -0.0221], [0.1311, -0.061, 0.1045], [-0.0279, 0.0733, 0.0936], [0.0505, -0.2255, -0.0847]]}

Bonds of each atom but hydrogen, with their lengths:
O1: C3 0.1361, H4 0.0963
C3: O1 0.1361, C6 0.1497, C15 0.1331
C6: C3 0.1497, H10 0.1089, H13 0.1090, O14 0.1430
C7: H11 0.1082, C12 0.1330, O14 0.1358
Cl8: C12 0.1718
C12: C7 0.1330, Cl8 0.1718, H9 0.1075
O14: C6 0.1430, C7 0.1358
C15: H2 0.1078, C3 0.1331, H5 0.1079

Double bonds: C3=C15, C7=C12

C7=C12 Z: O14 and Cl8 on the same side

SMILES: C=C(O)CO/C=C\Cl

Atoms in the order of the SMILES: C15, C3, O1, C6, O14, C7, C12, Cl8